**Bond dissociation enthalpy by substituent, calculated (gas phase, 298.15 K, ±3 kJ/mol)**

substituent,molecule,product,bond dissociation enthalpy (kJ/mol)
chloro,O=C(NCCl)c1cccc(-c2ccccc2)c1,O=[C]c1cccc(-c2ccccc2)c1 + [NH]CCl,400
H,CNC(=O)c1cccc(-c2ccccc2)c1,C[NH] + O=[C]c1cccc(-c2ccccc2)c1,402
bromo,O=C(NCBr)c1cccc(-c2ccccc2)c1,O=[C]c1cccc(-c2ccccc2)c1 + [NH]CBr,402
methyl,CCNC(=O)c1cccc(-c2ccccc2)c1,CC[NH] + O=[C]c1cccc(-c2ccccc2)c1,403
ethyl,CCCNC(=O)c1cccc(-c2ccccc2)c1,CCC[NH] + O=[C]c1cccc(-c2ccccc2)c1,403
methylthio,CSCNC(=O)c1cccc(-c2ccccc2)c1,CSC[NH] + O=[C]c1cccc(-c2ccccc2)c1,405
methoxy,COCNC(=O)c1cccc(-c2ccccc2)c1,COC[NH] + O=[C]c1cccc(-c2ccccc2)c1,405
aminomethyl,NCCNC(=O)c1cccc(-c2ccccc2)c1,[NH]CCN + O=[C]c1cccc(-c2ccccc2)c1,407

substituent,molecule,product,bond dissociation enthalpy (kJ/mol)
dimethylamino,CN(C)CNS(=O)(=O)c1cccc([N+](=O)[O-])c1,CN(C)CNS(=O)(=O)c1[c]c([N+](=O)[O-])ccc1 + [H],479
cyclopropyl,O=[N+]([O-])c1cccc(S(=O)(=O)NCC2CC2)c1,O=[N+]([O-])c1[c]c(S(=O)(=O)NCC2CC2)ccc1 + [H],487
tert-butyl,CC(C)(C)CNS(=O)(=O)c1cccc([N+](=O)[O-])c1,CC(C)(C)CNS(=O)(=O)c1[c]c([N+](=O)[O-])ccc1 + [H],488
isopropyl,CC(C)CNS(=O)(=O)c1cccc([N+](=O)[O-])c1,CC(C)CNS(=O)(=O)c1[c]c([N+](=O)[O-])ccc1 + [H],488
acetoxy,CC(=O)OCNS(=O)(=O)c1cccc([N+](=O)[O-])c1,CC(=O)OCNS(=O)(=O)c1[c]c([N+](=O)[O-])ccc1 + [H],489
methylsulfonyl,CS(=O)(=O)CNS(=O)(=O)c1cccc([N+](=O)[O-])c1,CS(=O)(=O)CNS(=O)(=O)c1[c]c([N+](=O)[O-])ccc1 + [H],489
bromo,O=[N+]([O-])c1cccc(S(=O)(=O)NCBr)c1,O=[N+]([O-])c1[c]c(S(=O)(=O)NCBr)ccc1 + [H],489
fluoro,O=[N+]([O-])c1cccc(S(=O)(=O)NCF)c1,O=[N+]([O-])c1[c]c(S(=O)(=O)NCF)ccc1 + [H],490